Enthalpies of homolysis, calculated (isolated molecules, 298.15 K, ±0.5 kcal/mol):

CC(=O)N=COC(C)=O

bond	radicals formed	enthalpy of homolysis (kcal/mol)
C-C	[CH3] + CC(=O)OC=N[C]=O	77.9
C-N	C[C]=O + CC(=O)OC=[N]	82.5
C-O	[CH]=NC(C)=O + CC([O])=O	93.9
C-O	CC(=O)N=C[O] + C[C]=O	84.1
C-C	CC(=O)N=CO[C]=O + [CH3]	95.2
C-H	[CH2]C(=O)N=COC(C)=O + [H]	96.9
C-H	CC(=O)N=[C]OC(C)=O + [H]	104.0
C-H	[CH2]C(=O)OC=NC(C)=O + [H]	98.3

CC(=O)N=C[SiH3]

bond	radicals formed	enthalpy of homolysis (kcal/mol)
C-C	[CH3] + O=[C]N=C[SiH3]	67.6
C-N	C[C]=O + [N]=C[SiH3]	69.8
C-Si	[CH]=NC(C)=O + [SiH3]	81.9
C-H	[CH2]C(=O)N=C[SiH3] + [H]	96.3
C-H	CC(=O)N=[C][SiH3] + [H]	90.2
Si-H	CC(=O)N=C[SiH2] + [H]	90.0

CC=NC(=O)CCC

bond	radicals formed	enthalpy of homolysis (kcal/mol)
C-C	[CH3] + [CH]=NC(=O)CCC	92.8
C-N	CC=[N] + CCC[C]=O	76.6
C-C	CC=N[C]=O + [CH2]CC	73.4
C-C	[CH2]C(=O)N=CC + [CH2]C	84.1
C-C	[CH2]CC(=O)N=CC + [CH3]	89.5
C-H	[CH2]C=NC(=O)CCC + [H]	90.9
C-H	C[C]=NC(=O)CCC + [H]	97.8
C-H	CC=NC(=O)[CH]CC + [H]	92.4
C-H	C[CH]CC(=O)N=CC + [H]	99.2
C-H	[CH2]CCC(=O)N=CC + [H]	101.5

CC=NC(C)=O

bond	radicals formed	enthalpy of homolysis (kcal/mol)
C-C	[CH3] + [CH]=NC(C)=O	92.9
C-N	CC=[N] + C[C]=O	76.3
C-C	CC=N[C]=O + [CH3]	73.8
C-H	[CH2]C=NC(C)=O + [H]	90.8
C-H	C[C]=NC(C)=O + [H]	97.8
C-H	[CH2]C(=O)N=CC + [H]	96.8

CCC(=O)N=CN

bond	radicals formed	enthalpy of homolysis (kcal/mol)
C-C	[CH3] + [CH2]C(=O)N=CN	84.8
C-C	[CH2]C + NC=N[C]=O	88.4
C-N	CC[C]=O + [N]=CN	87.7
C-N	[CH]=NC(=O)CC + [NH2]	105.1
C-H	[CH2]CC(=O)N=CN + [H]	101.4
C-H	C[CH]C(=O)N=CN + [H]	91.7
C-H	CCC(=O)N=[C]N + [H]	102.9
N-H	CCC(=O)N=C[NH] + [H]	105.9

CCC=NC(=O)CC#N

bond	radicals formed	enthalpy of homolysis (kcal/mol)
C-C	[CH3] + [CH2]C=NC(=O)CC#N	79.8
C-C	[CH2]C + [CH]=NC(=O)CC#N	94.2
C-N	CCC=[N] + N#CC[C]=O	79.3
C-C	CCC=N[C]=O + [CH2]C#N	64.2
C-C	[CH2]C(=O)N=CCC + [C]#N	113.0
C-H	[CH2]CC=NC(=O)CC#N + [H]	102.2
C-H	C[CH]C=NC(=O)CC#N + [H]	86.5
C-H	CC[C]=NC(=O)CC#N + [H]	98.6
C-H	CCC=NC(=O)[CH]C#N + [H]	90.3

CCC=NC(=O)CO

bond	radicals formed	enthalpy of homolysis (kcal/mol)
C-C	[CH3] + [CH2]C=NC(=O)CO	79.1
C-C	[CH2]C + [CH]=NC(=O)CO	93.1
C-N	CCC=[N] + O=[C]CO	79.3
C-C	CCC=N[C]=O + [CH2]O	71.7
C-O	[CH2]C(=O)N=CCC + [OH]	90.4
C-H	[CH2]CC=NC(=O)CO + [H]	102.0
C-H	C[CH]C=NC(=O)CO + [H]	86.2
C-H	CC[C]=NC(=O)CO + [H]	98.2
C-H	CCC=NC(=O)[CH]O + [H]	81.3
O-H	CCC=NC(=O)C[O] + [H]	110.3

CCC=NC(=O)CSC

bond	radicals formed	enthalpy of homolysis (kcal/mol)
C-C	[CH3] + [CH2]C=NC(=O)CSC	79.5
C-C	[CH2]C + [CH]=NC(=O)CSC	92.8
C-N	CCC=[N] + CSC[C]=O	77.6
C-C	CCC=N[C]=O + [CH2]SC	66.0
C-S	[CH2]C(=O)N=CCC + C[S]	68.1
C-S	CCC=NC(=O)C[S] + [CH3]	75.3
C-H	[CH2]CC=NC(=O)CSC + [H]	102.0
C-H	C[CH]C=NC(=O)CSC + [H]	86.8
C-H	CC[C]=NC(=O)CSC + [H]	98.2
C-H	CCC=NC(=O)[CH]SC + [H]	85.2
C-H	[CH2]SCC(=O)N=CCC + [H]	95.4